## Isomers of C6H11ClO, computed (isolated molecules, 298.15 K, from a machine-learned potential, ±0.016 eV)

isomer: enthalpy above the lowest of these (eV)
- CC[C@@H](Cl)C[C@H]1CO1: 0.974
- C=C[C@@H](Cl)CCCO: 0.654
- C[C@@H]1COCC[C@H]1Cl: 0.000